Reaction thermochemistry, computed (gas phase, 298.15 K, ±0.4 to 0.7 kcal/mol)

reaction	type	reaction enthalpy (kcal/mol)	ΔG (kcal/mol)
CC(=O)CCCCS(C)(=O)=O + chlorine, ClCl = CC(=O)C(Cl)CCCS(C)(=O)=O + hydrogen chloride, Cl	chlorination of a saturated carbon	-28.1	-27.6
CC(=O)CCCCS(C)(=O)=O + methane, C = 2-butanone, CCC(C)=O + CCCS(C)(=O)=O	exchange of groups with methane	4.3	-0.2
CC(S)Cl = C=CS + hydrogen chloride, Cl	loss of hydrogen chloride	14.6	4.2
CC(S)Cl + methane, C = ethane, CC + SCCl	exchange of groups with methane	6.0	5.0
COC(C)(CC(C)=O)OC + methylamine, CN = CN=C(C)CC(C)(OC)OC + water, O	imine formation with methylamine	-0.4	0.8
COC(C)(CC(C)=O)OC + chlorine, ClCl = COC(C)(CC(C)=O)OCCl + hydrogen chloride, Cl	chlorination of a saturated carbon	-31.0	-30.2